Computed conformers (gas phase, atoms numbered as in the SMILES, hydrogens last, ±0.4 kJ/mol)

C=CNN[C@@H](NC)c1c(NN)ccnc1Cl

conformer: shape | energy above the lowest (kJ/mol)
1: C1-C2-N3-N4 26°; C2-N3-N4-C5 116°; N3-N4-C5-N6 171°; N4-C5-N6-C7 -164°; N4-C5-C8-C9 -58° | 0.0
2: C1-C2-N3-N4 14°; C2-N3-N4-C5 -87°; N3-N4-C5-N6 159°; N4-C5-N6-C7 80°; N4-C5-C8-C9 -29° | 7.0
3: C1-C2-N3-N4 -140°; C2-N3-N4-C5 53°; N3-N4-C5-N6 65°; N4-C5-N6-C7 -162°; N4-C5-C8-C9 -57° | 7.5
4: C1-C2-N3-N4 14°; C2-N3-N4-C5 -151°; N3-N4-C5-N6 179°; N4-C5-N6-C7 -78°; N4-C5-C8-C9 106° | 30.0

C=CNN[C@@]12CCS[C@@](NC(C)=O)(C(=O)C=O)[C@@]1(O)NC2

1: C1-C2-N3-N4 140°; C2-N3-N4-C5 96°; N3-N4-C5-C6 41°; S8-C9-N10-C11 77°; C9-N10-C11-C12 -179°; N4 on C5 axial; C21 on C5 equatorial; N10 on C9 equatorial; C14 on C9 axial; O19 on C18 axial; N20 on C18 equatorial; hydrogen bond N3-H···O17 2.30 Å | 0.0
2: C1-C2-N3-N4 -22°; C2-N3-N4-C5 83°; N3-N4-C5-C6 29°; S8-C9-N10-C11 78°; C9-N10-C11-C12 180°; N4 on C5 axial; C21 on C5 equatorial; N10 on C9 equatorial; C14 on C9 axial; O19 on C18 axial; N20 on C18 equatorial; hydrogen bond N3-H···O17 2.05 Å | 9.3
3: C1-C2-N3-N4 145°; C2-N3-N4-C5 148°; N3-N4-C5-C6 70°; S8-C9-N10-C11 87°; C9-N10-C11-C12 180°; N4 on C5 axial; C21 on C5 equatorial; N10 on C9 equatorial; C14 on C9 axial; O19 on C18 axial; N20 on C18 equatorial; hydrogen bond N4-H···O15 2.08 Å | 13.6
4: C1-C2-N3-N4 -19°; C2-N3-N4-C5 103°; N3-N4-C5-C6 30°; S8-C9-N10-C11 -135°; C9-N10-C11-C12 -168°; N4 on C5 axial; C21 on C5 equatorial; N10 on C9 equatorial; C14 on C9 axial; O19 on C18 axial; N20 on C18 equatorial; hydrogen bond N3-H···O17 2.11 Å; hydrogen bond O19-H···O13 1.84 Å | 19.5
5: C1-C2-N3-N4 -147°; C2-N3-N4-C5 -149°; N3-N4-C5-C6 73°; S8-C9-N10-C11 159°; C9-N10-C11-C12 -165°; hydrogen bond N4-H···O15 2.01 Å | 27.6

C=CNN[C@@]12CCS[C@@](NC(C)=O)(C(=O)C=O)[C@]1(O)NC2

1: C1-C2-N3-N4 -145°; C2-N3-N4-C5 -152°; N3-N4-C5-C6 78°; S8-C9-N10-C11 153°; C9-N10-C11-C12 -171°; hydrogen bond N4-H···O19 2.14 Å; hydrogen bond O19-H···O13 1.84 Å | 0.0
2: C1-C2-N3-N4 141°; C2-N3-N4-C5 114°; N3-N4-C5-C6 -26°; S8-C9-N10-C11 145°; C9-N10-C11-C12 171° | 10.8
3: C1-C2-N3-N4 9°; C2-N3-N4-C5 -145°; N3-N4-C5-C6 -52°; S8-C9-N10-C11 -50°; C9-N10-C11-C12 163°; hydrogen bond N10-H···O15 2.05 Å | 19.1
4: C1-C2-N3-N4 -146°; C2-N3-N4-C5 -148°; N3-N4-C5-C6 73°; S8-C9-N10-C11 144°; C9-N10-C11-C12 179°; hydrogen bond O19-H···O15 2.10 Å | 24.7
5: C1-C2-N3-N4 -18°; C2-N3-N4-C5 109°; N3-N4-C5-C6 80°; S8-C9-N10-C11 -54°; C9-N10-C11-C12 170°; hydrogen bond N4-H···O19 2.15 Å; hydrogen bond N10-H···O17 1.93 Å; hydrogen bond N20-H···O13 1.92 Å | 29.7

C=CNNc1[nH]cnc1C

1: C1-C2-N3-N4 -18°; C2-N3-N4-C5 85°; N3-N4-C5-N6 46° | 0.0
2: C1-C2-N3-N4 -13°; C2-N3-N4-C5 162°; N3-N4-C5-N6 -74° | 5.2
3: C1-C2-N3-N4 144°; C2-N3-N4-C5 158°; N3-N4-C5-N6 -66° | 7.7
4: C1-C2-N3-N4 144°; C2-N3-N4-C5 157°; N3-N4-C5-N6 -55° | 10.9
5: C1-C2-N3-N4 21°; C2-N3-N4-C5 -103°; N3-N4-C5-N6 -157° | 11.3

C=CNNc1cc[nH]c1

1: C1-C2-N3-N4 -14°; C2-N3-N4-C5 -91°; N3-N4-C5-C6 -157° | 0.0
2: C1-C2-N3-N4 18°; C2-N3-N4-C5 -87°; N3-N4-C5-C6 -33° | 0.7
3: C1-C2-N3-N4 -149°; C2-N3-N4-C5 95°; N3-N4-C5-C6 -45° | 3.8
4: C1-C2-N3-N4 -13°; C2-N3-N4-C5 166°; N3-N4-C5-C6 -46° | 7.2

C=CNNc1ccc(NC)nc1C(=O)O[C@@H]1CCCSCC1

1: C1-C2-N3-N4 -16°; C2-N3-N4-C5 90°; N3-N4-C5-C6 25°; C7-C8-N9-C10 168°; N11-C12-C13-O14 -170°; hydrogen bond N4-H···O14 1.93 Å | 0.0
2: C1-C2-N3-N4 -16°; C2-N3-N4-C5 91°; N3-N4-C5-C6 25°; C7-C8-N9-C10 -23°; N11-C12-C13-O14 -171°; hydrogen bond N4-H···O14 1.93 Å | 1.1
3: C1-C2-N3-N4 -16°; C2-N3-N4-C5 90°; N3-N4-C5-C6 28°; C7-C8-N9-C10 23°; N11-C12-C13-O14 -178°; hydrogen bond N4-H···O14 1.92 Å | 1.3
4: C1-C2-N3-N4 16°; C2-N3-N4-C5 -133°; N3-N4-C5-C6 26°; C7-C8-N9-C10 -168°; N11-C12-C13-O14 -177°; hydrogen bond N4-H···O14 1.90 Å | 3.8
5: C1-C2-N3-N4 145°; C2-N3-N4-C5 141°; N3-N4-C5-C6 -28°; C7-C8-N9-C10 -23°; N11-C12-C13-O14 174°; hydrogen bond N4-H···O14 1.91 Å | 11.3